# Computed enthalpies of homolysis (gas phase, 298.15 K, ±2 kJ/mol)

## COc1cnnc(F)c1

bond: radicals formed; enthalpy of homolysis (kJ/mol)
C-O: methyl radical ([CH3]) + [O]c1cnnc(F)c1; 310
C-H: [CH2]Oc1cnnc(F)c1 + hydrogen atom ([H]); 416
C-O: methoxy radical (C[O]) + Fc1c[c]cnn1; 432
C-H: COc1[c]nnc(F)c1 + hydrogen atom ([H]); 455
C-H: COc1[c]c(F)nnc1 + hydrogen atom ([H]); 475
C-F: COc1c[c]nnc1 + fluorine atom ([F]); 524

## CC(=O)N[SiH2]OCC=O

C-C: [CH2]O[SiH2]NC(C)=O + formyl radical ([CH]=O); 342
C-H: CC(=O)N[SiH2]O[CH]C=O + hydrogen atom ([H]); 345
C-H: CC(=O)N[SiH2]OC[C]=O + hydrogen atom ([H]); 375
C-C: methyl radical ([CH3]) + O=[C]N[SiH2]OCC=O; 375
C-O: CC(=O)N[SiH2][O] + [CH2]C=O; 381
Si-H: CC(=O)N[SiH]OCC=O + hydrogen atom ([H]); 401
C-H: [CH2]C(=O)N[SiH2]OCC=O + hydrogen atom ([H]); 413
C-N: acetyl radical (C[C]=O) + [NH][SiH2]OCC=O; 443
N-H: CC(=O)[N][SiH2]OCC=O + hydrogen atom ([H]); 469
N-Si: CC([NH])=O + O=CCO[SiH2]; 497
O-Si: CC(=O)N[SiH2] + [O]CC=O; 508